Calculated conformers of COCC[C@@H](Cl)[C@H]1CO1 (isolated molecules, atoms numbered as in the SMILES, hydrogens last, ±0.4 kJ/mol)

conformer: shape | relative energy (kJ/mol)
1: C1-O2-C3-C4 -177°; O2-C3-C4-C5 60°; C3-C4-C5-Cl6 66°; C4-C5-C7-C8 91° | 0.00
2: C1-O2-C3-C4 -178°; O2-C3-C4-C5 59°; C3-C4-C5-Cl6 69°; C4-C5-C7-C8 -25° | 1.09
3: C1-O2-C3-C4 -177°; O2-C3-C4-C5 59°; C3-C4-C5-Cl6 65°; C4-C5-C7-C8 -138° | 1.94
4: C1-O2-C3-C4 -176°; O2-C3-C4-C5 -56°; C3-C4-C5-Cl6 177°; C4-C5-C7-C8 94° | 1.97
5: C1-O2-C3-C4 -179°; O2-C3-C4-C5 -69°; C3-C4-C5-Cl6 -62°; C4-C5-C7-C8 87° | 4.35